Conformers (calculated, isolated molecules, atoms numbered as in the SMILES, hydrogens last, ±0.4 kJ/mol)

CS(=O)(=O)C/C=N\CO:

conformer: shape | relative energy (kJ/mol)
1: C1-S2-C5-C6 -176°; S2-C5-C6-N7 -90°; C6-N7-C8-O9 0°; N7-C8-O9-H18 72°; hydrogen bond O9-H···O4 1.92 Å | 0.0
2: C1-S2-C5-C6 66°; S2-C5-C6-N7 -104°; C6-N7-C8-O9 126°; N7-C8-O9-H18 46° | 10.4
3: C1-S2-C5-C6 66°; S2-C5-C6-N7 -125°; C6-N7-C8-O9 67°; N7-C8-O9-H18 72° | 10.9
4: C1-S2-C5-C6 66°; S2-C5-C6-N7 -121°; C6-N7-C8-O9 -61°; N7-C8-O9-H18 -68° | 14.5

CC#CCNC(=O)CCF:

1: C3-C4-N5-C6 178°; C4-N5-C6-O7 -2°; N5-C6-C8-C9 40°; C6-C8-C9-F10 -70° | 0.0
2: C3-C4-N5-C6 -114°; C4-N5-C6-O7 -6°; N5-C6-C8-C9 -46°; C6-C8-C9-F10 72° | 1.3
3: C3-C4-N5-C6 -132°; C4-N5-C6-O7 -6°; N5-C6-C8-C9 -122°; C6-C8-C9-F10 69° | 1.8
4: C3-C4-N5-C6 -177°; C4-N5-C6-O7 2°; N5-C6-C8-C9 -150°; C6-C8-C9-F10 -178° | 2.5
5: C3-C4-N5-C6 -173°; C4-N5-C6-O7 0°; N5-C6-C8-C9 -179°; C6-C8-C9-F10 -179° | 2.7

CN(CCl)[C@H]1CC[C@H](P(C)C)CO1:

1: C1-N2-C3-Cl4 65°; C1-N2-C5-C6 54°; C7-C8-P9-C10 59°; N2 on C5 equatorial; P9 on C8 equatorial | 0.0
2: C1-N2-C3-Cl4 -60°; C1-N2-C5-C6 75°; C7-C8-P9-C10 170°; N2 on C5 equatorial; P9 on C8 equatorial | 0.9
3: C1-N2-C3-Cl4 68°; C1-N2-C5-C6 -179°; C7-C8-P9-C10 57°; N2 on C5 equatorial; P9 on C8 equatorial | 2.2
4: C1-N2-C3-Cl4 -67°; C1-N2-C5-C6 178°; C7-C8-P9-C10 -82° | 9.6
5: C1-N2-C3-Cl4 154°; C1-N2-C5-C6 -65°; C7-C8-P9-C10 168°; N2 on C5 equatorial; P9 on C8 equatorial | 9.9